Geometry of C[Si](C)(C)CO/C=C\C1CC1, C9H18OSi, calculated (gas phase, Å, at the energy minimum)

29
C[Si](C)(C)CO/C=C\C1CC1 C9H18OSi
C 2.9602 1.6010 2.3551
Si 2.0125 0.5984 1.0959
C 2.5853 0.9924 -0.6334
C 2.1766 -1.2258 1.4403
C 0.1922 1.0771 1.2453
O -0.5451 0.3184 0.2836
C -1.8785 0.5995 0.2417
C -2.7025 -0.0085 -0.6133
C -2.2927 -1.0308 -1.5893
C -3.2562 -2.1399 -1.9325
C -2.9675 -1.0667 -2.9387
H 2.6180 1.3930 3.3697
H 4.0250 1.3667 2.3113
H 2.8506 2.6713 2.1759
H 2.4928 2.0582 -0.8475
H 1.9845 0.4511 -1.3646
H 3.6295 0.7112 -0.7771
H 1.8601 -1.4652 2.4565
H 1.5552 -1.7995 0.7523
H 3.2088 -1.5590 1.3238
H -0.1876 0.8730 2.2536
H 0.0567 2.1492 1.0583
H -2.2228 1.3471 0.9461
H -3.7462 0.2767 -0.5793
H -1.2452 -1.2921 -1.5695
H -2.8501 -3.1244 -2.1062
H -4.2168 -2.1227 -1.4396
H -2.3634 -1.3214 -3.7958
H -3.7335 -0.3282 -3.1227

Rotational constants (GHz): 1.947, 0.363, 0.348